## Computed isomers (isolated molecules, 298.15 K)

### C13H11NO3 (±0.3 kcal/mol)

isomer: ΔH relative to the lowest isomer listed (kcal/mol)
O=C(Cc1ccco1)/N=C/Oc1ccccc1: 0.0
O=C(Cc1ccco1)/N=C\Oc1ccccc1: 1.7

### C9H11NO2S (±0.6 kcal/mol)

O=C1N[C@H](CCO)[C@@H]1c1cccs1: 0.0
CS(=O)(=O)/C=N/Cc1ccccc1: 13.9

### C15H15N (±0.7 kcal/mol)

C/C=C/c1cccc(-c2ccc(N)cc2)c1: 0.0
Nc1cccc(/C=C/Cc2ccccc2)c1: 4.3
NCc1cccc(/C=C/c2ccccc2)c1: 7.1
NC/C=C/c1cccc(-c2ccccc2)c1: 7.7
C=CCCc1cccc(-c2ccncc2)c1: 11.3
C=CCc1cccc(Cc2ccncc2)c1: 13.2
c1cc(CC2CC2)cc(-c2ccncc2)c1: 17.6
c1ccc([C@H](c2ccncc2)C2CC2)cc1: 20.6

### C16H22N2O (±0.3 kcal/mol)

Nc1cccc(C(=O)N[C@H]2CC[C@@H]3CCC[C@H]3C2)c1: 0.0
Nc1cccc(C(=O)N[C@H]2CC[C@H]3CCC[C@H]3C2)c1: 0.7
Nc1cccc(C(=O)N[C@H]2CC[C@@H]3CCC[C@@H]3C2)c1: 0.7
Nc1cccc(C(=O)N[C@H]2CC[C@H]3CCC[C@@H]3C2)c1: 6.1

### C9H13N (±0.2 kcal/mol)

C#C/C=C\C=N\C(C)(C)C: 0.0
C#C/C=C/C=N/C(C)(C)C: 0.0
C#C/C=C/C=N\C(C)(C)C: 5.3
C#C/C=C\C=N/C(C)(C)C: 6.1

### C13H25ClN2O2S (±0.3 kcal/mol)

COC(=O)[C@]1(N(C)CCl)CCNC[C@H](S)[C@@H]1C(C)C: 0.0
COC(=O)[C@]1(N(C)CCl)CCNC[C@@H](S)[C@@H]1C(C)C: 0.5
COC(=O)[C@]1(N(C)CCl)CCNC[C@@H](S)[C@H]1C(C)C: 1.8
COC(=O)[C@]1(N(C)CCl)CCNC[C@H](S)[C@H]1C(C)C: 2.1